Conformers, computed (isolated molecules, atoms numbered as in the SMILES, hydrogens last, machine-learned potential, ±0.4 kJ/mol)

C=CC/C=C/CO[C@H](C=C)C(C)C:

{"conformer": "1", "shape": "C1-C2-C3-C4 -118°; C2-C3-C4-C5 -119°; C4-C5-C6-O7 120°; C5-C6-O7-C8 -75°; C6-O7-C8-C9 -83°", "energy_above_the_lowest_kj_per_mol": 0.0}
{"conformer": "2", "shape": "C1-C2-C3-C4 -117°; C2-C3-C4-C5 -118°; C4-C5-C6-O7 118°; C5-C6-O7-C8 176°; C6-O7-C8-C9 -74°", "energy_above_the_lowest_kj_per_mol": 0.6}
{"conformer": "3", "shape": "C1-C2-C3-C4 10°; C2-C3-C4-C5 -117°; C4-C5-C6-O7 121°; C5-C6-O7-C8 -75°; C6-O7-C8-C9 -85°", "energy_above_the_lowest_kj_per_mol": 0.6}
{"conformer": "4", "shape": "C1-C2-C3-C4 9°; C2-C3-C4-C5 -118°; C4-C5-C6-O7 -4°; C5-C6-O7-C8 173°; C6-O7-C8-C9 -82°", "energy_above_the_lowest_kj_per_mol": 1.1}
{"conformer": "5", "shape": "C1-C2-C3-C4 10°; C2-C3-C4-C5 -119°; C4-C5-C6-O7 119°; C5-C6-O7-C8 176°; C6-O7-C8-C9 -74°", "energy_above_the_lowest_kj_per_mol": 1.3}

C=CC/C=C\CO[C@H](C=C)C(C)C:

{"conformer": "1", "shape": "C1-C2-C3-C4 116°; C2-C3-C4-C5 113°; C4-C5-C6-O7 115°; C5-C6-O7-C8 175°; C6-O7-C8-C9 -74°", "energy_above_the_lowest_kj_per_mol": 0.0}
{"conformer": "2", "shape": "C1-C2-C3-C4 -122°; C2-C3-C4-C5 108°; C4-C5-C6-O7 114°; C5-C6-O7-C8 -73°; C6-O7-C8-C9 -78°", "energy_above_the_lowest_kj_per_mol": 0.5}
{"conformer": "3", "shape": "C1-C2-C3-C4 -121°; C2-C3-C4-C5 120°; C4-C5-C6-O7 -127°; C5-C6-O7-C8 -179°; C6-O7-C8-C9 -71°", "energy_above_the_lowest_kj_per_mol": 1.0}
{"conformer": "4", "shape": "C1-C2-C3-C4 13°; C2-C3-C4-C5 -86°; C4-C5-C6-O7 122°; C5-C6-O7-C8 175°; C6-O7-C8-C9 -80°", "energy_above_the_lowest_kj_per_mol": 1.8}

C=CC/C=C/CO[C@H](C=C)C=O:

{"conformer": "1", "shape": "C1-C2-C3-C4 117°; C2-C3-C4-C5 116°; C4-C5-C6-O7 -119°; C5-C6-O7-C8 72°; C6-O7-C8-C9 -168°", "energy_above_the_lowest_kj_per_mol": 0.0}
{"conformer": "2", "shape": "C1-C2-C3-C4 -117°; C2-C3-C4-C5 10°; C4-C5-C6-O7 122°; C5-C6-O7-C8 -72°; C6-O7-C8-C9 -84°", "energy_above_the_lowest_kj_per_mol": 0.7}
{"conformer": "3", "shape": "C1-C2-C3-C4 -121°; C2-C3-C4-C5 105°; C4-C5-C6-O7 110°; C5-C6-O7-C8 -77°; C6-O7-C8-C9 -162°", "energy_above_the_lowest_kj_per_mol": 0.9}
{"conformer": "4", "shape": "C1-C2-C3-C4 116°; C2-C3-C4-C5 -9°; C4-C5-C6-O7 121°; C5-C6-O7-C8 -73°; C6-O7-C8-C9 -84°", "energy_above_the_lowest_kj_per_mol": 0.9}
{"conformer": "5", "shape": "C1-C2-C3-C4 11°; C2-C3-C4-C5 -120°; C4-C5-C6-O7 -127°; C5-C6-O7-C8 175°; C6-O7-C8-C9 -83°", "energy_above_the_lowest_kj_per_mol": 2.7}

C=CC/C=C/CO[C@H](C=C)CC(=O)O:

{"conformer": "1", "shape": "C1-C2-C3-C4 -117°; C2-C3-C4-C5 -118°; C4-C5-C6-O7 -124°; C5-C6-O7-C8 179°; C6-O7-C8-C9 -86°", "energy_above_the_lowest_kj_per_mol": 0.0}
{"conformer": "2", "shape": "C1-C2-C3-C4 -118°; C2-C3-C4-C5 -118°; C4-C5-C6-O7 120°; C5-C6-O7-C8 173°; C6-O7-C8-C9 -81°", "energy_above_the_lowest_kj_per_mol": 0.7}
{"conformer": "3", "shape": "C1-C2-C3-C4 -9°; C2-C3-C4-C5 115°; C4-C5-C6-O7 -125°; C5-C6-O7-C8 -177°; C6-O7-C8-C9 -78°", "energy_above_the_lowest_kj_per_mol": 1.0}
{"conformer": "4", "shape": "C1-C2-C3-C4 -117°; C2-C3-C4-C5 -117°; C4-C5-C6-O7 -4°; C5-C6-O7-C8 -177°; C6-O7-C8-C9 -71°; hydrogen bond O14-H···O7 1.80 Å", "energy_above_the_lowest_kj_per_mol": 3.3}
{"conformer": "5", "shape": "C1-C2-C3-C4 9°; C2-C3-C4-C5 -118°; C4-C5-C6-O7 121°; C5-C6-O7-C8 173°; C6-O7-C8-C9 -76°", "energy_above_the_lowest_kj_per_mol": 3.7}

C=CC/C=C/CO[C@H](C=C)CC(C)=O:

{"conformer": "1", "shape": "C1-C2-C3-C4 -118°; C2-C3-C4-C5 -121°; C4-C5-C6-O7 -125°; C5-C6-O7-C8 -173°; C6-O7-C8-C9 -72°", "energy_above_the_lowest_kj_per_mol": 0.0}
{"conformer": "2", "shape": "C1-C2-C3-C4 10°; C2-C3-C4-C5 -118°; C4-C5-C6-O7 -10°; C5-C6-O7-C8 -80°; C6-O7-C8-C9 -84°", "energy_above_the_lowest_kj_per_mol": 2.5}
{"conformer": "3", "shape": "C1-C2-C3-C4 -112°; C2-C3-C4-C5 10°; C4-C5-C6-O7 -119°; C5-C6-O7-C8 -87°; C6-O7-C8-C9 -91°", "energy_above_the_lowest_kj_per_mol": 4.2}
{"conformer": "4", "shape": "C1-C2-C3-C4 -116°; C2-C3-C4-C5 10°; C4-C5-C6-O7 -125°; C5-C6-O7-C8 -174°; C6-O7-C8-C9 -70°", "energy_above_the_lowest_kj_per_mol": 4.9}
{"conformer": "5", "shape": "C1-C2-C3-C4 117°; C2-C3-C4-C5 -10°; C4-C5-C6-O7 122°; C5-C6-O7-C8 173°; C6-O7-C8-C9 -78°", "energy_above_the_lowest_kj_per_mol": 5.3}

C=CC/C=C\CO[C@H](C=C)CC(C)=O:

{"conformer": "1", "shape": "C1-C2-C3-C4 9°; C2-C3-C4-C5 -103°; C4-C5-C6-O7 -118°; C5-C6-O7-C8 62°; C6-O7-C8-C9 -117°", "energy_above_the_lowest_kj_per_mol": 0.0}
{"conformer": "2", "shape": "C1-C2-C3-C4 -121°; C2-C3-C4-C5 117°; C4-C5-C6-O7 -113°; C5-C6-O7-C8 65°; C6-O7-C8-C9 -116°", "energy_above_the_lowest_kj_per_mol": 1.8}
{"conformer": "3", "shape": "C1-C2-C3-C4 -116°; C2-C3-C4-C5 -109°; C4-C5-C6-O7 -125°; C5-C6-O7-C8 175°; C6-O7-C8-C9 -79°", "energy_above_the_lowest_kj_per_mol": 3.6}
{"conformer": "4", "shape": "C1-C2-C3-C4 -10°; C2-C3-C4-C5 104°; C4-C5-C6-O7 118°; C5-C6-O7-C8 175°; C6-O7-C8-C9 -79°", "energy_above_the_lowest_kj_per_mol": 4.8}
{"conformer": "5", "shape": "C1-C2-C3-C4 117°; C2-C3-C4-C5 112°; C4-C5-C6-O7 118°; C5-C6-O7-C8 173°; C6-O7-C8-C9 -80°", "energy_above_the_lowest_kj_per_mol": 5.4}